## Computed conformers (isolated molecules, atoms numbered as in the SMILES, hydrogens last, ±0.004 eV)

### NC(=O)c1cccc(Oc2cncnc2)n1

conformer: shape | energy above the lowest (eV)
1: H17-N1-C2-O3 1°; N1-C2-C4-C5 -180°; C7-C8-O9-C10 -175°; C8-O9-C10-C11 -120° | 0.000
2: H17-N1-C2-O3 0°; N1-C2-C4-C5 -180°; C7-C8-O9-C10 175°; C8-O9-C10-C11 -68° | 0.001
3: H17-N1-C2-O3 0°; N1-C2-C4-C5 -179°; C7-C8-O9-C10 5°; C8-O9-C10-C11 -98° | 0.117

### CSc1cncc2c1C[C@@H]2N(C)[C@@]1(C#C[C@@H]2CCCS2)CCCS1

1: C1-S2-C3-C4 0°; C9-C10-N11-C12 -47°; C10-N11-C13-C14 55° | 0.000
2: C1-S2-C3-C4 0°; C9-C10-N11-C12 -47°; C10-N11-C13-C14 55° | 0.003
3: C1-S2-C3-C4 -153°; C9-C10-N11-C12 -50°; C10-N11-C13-C14 53° | 0.036
4: C1-S2-C3-C4 1°; C9-C10-N11-C12 -46°; C10-N11-C13-C14 -66° | 0.037
5: C1-S2-C3-C4 2°; C9-C10-N11-C12 -72°; C10-N11-C13-C14 172° | 0.055

### CSc1cncc2c1C[C@@H]2N(C)[C@@]1(C#C[C@H]2CCCS2)CCCS1

1: C1-S2-C3-C4 1°; C9-C10-N11-C12 -48°; C10-N11-C13-C14 -67° | 0.000
2: C1-S2-C3-C4 -3°; C9-C10-N11-C12 81°; C10-N11-C13-C14 72° | 0.022
3: C1-S2-C3-C4 -150°; C9-C10-N11-C12 -67°; C10-N11-C13-C14 -173° | 0.034
4: C1-S2-C3-C4 164°; C9-C10-N11-C12 81°; C10-N11-C13-C14 72° | 0.055
5: C1-S2-C3-C4 -152°; C9-C10-N11-C12 79°; C10-N11-C13-C14 73° | 0.058

### CSc1cncc2c1C[C@@H]2N(C)[C@]1(C#C[C@H]2CCCS2)CCCS1

1: C1-S2-C3-C4 147°; C9-C10-N11-C12 -48°; C10-N11-C13-C14 -61° | 0.000
2: C1-S2-C3-C4 163°; C9-C10-N11-C12 -47°; C10-N11-C13-C14 -61° | 0.005
3: C1-S2-C3-C4 -1°; C9-C10-N11-C12 -76°; C10-N11-C13-C14 53° | 0.033
4: C1-S2-C3-C4 -1°; C9-C10-N11-C12 -42°; C10-N11-C13-C14 -175° | 0.076
5: C1-S2-C3-C4 -153°; C9-C10-N11-C12 -44°; C10-N11-C13-C14 -176° | 0.092

### CSC[C@@H](F)c1ccc(N)cc1

1: C1-S2-C3-C4 89°; S2-C3-C4-F5 174°; C3-C4-C6-C7 105°; C8-C9-N10-H21 26° | 0.000
2: C1-S2-C3-C4 -80°; S2-C3-C4-F5 65°; C3-C4-C6-C7 -82°; C8-C9-N10-H21 -157° | 0.041
3: C1-S2-C3-C4 -90°; S2-C3-C4-F5 -67°; C3-C4-C6-C7 84°; C8-C9-N10-H21 156° | 0.054
4: C1-S2-C3-C4 -79°; S2-C3-C4-F5 170°; C3-C4-C6-C7 103°; C8-C9-N10-H21 -157° | 0.067

### ONCCc1csnc1/C=N/c1nnon1

1: H17-O1-N2-C3 -126°; O1-N2-C3-C4 72°; N2-C3-C4-C5 66°; C3-C4-C5-C6 -9°; N8-C9-C10-N11 -178° | 0.000
2: H17-O1-N2-C3 -129°; O1-N2-C3-C4 -167°; N2-C3-C4-C5 -67°; C3-C4-C5-C6 6°; N8-C9-C10-N11 178° | 0.017
3: H17-O1-N2-C3 -112°; O1-N2-C3-C4 -53°; N2-C3-C4-C5 177°; C3-C4-C5-C6 101°; N8-C9-C10-N11 -175° | 0.018
4: H17-O1-N2-C3 124°; O1-N2-C3-C4 -76°; N2-C3-C4-C5 -179°; C3-C4-C5-C6 -1°; N8-C9-C10-N11 -179° | 0.020
5: H17-O1-N2-C3 124°; O1-N2-C3-C4 177°; N2-C3-C4-C5 69°; C3-C4-C5-C6 -99°; N8-C9-C10-N11 177° | 0.025